Geometry (calculated, isolated molecules, Å, at the energy minimum)

C=C(CO/C=C/OC)c1ccc(C)cc1, C13H16O2:

Rotational constants (GHz): 0.898, 0.306, 0.279

31
C=C(CO/C=C/OC)c1ccc(C)cc1
C 1.8997 -1.0995 -1.8568
C 1.6094 -0.4321 -0.7328
C 2.2455 -0.8640 0.5643
O 1.3240 -0.9961 1.6388
C 0.3498 -1.9381 1.4028
C 0.0645 -2.8211 2.3627
O -0.9206 -3.7533 2.3434
C -1.6729 -3.8087 1.1490
C 0.7141 0.7444 -0.7112
C -0.2861 0.9059 -1.6757
C -1.1108 2.0210 -1.6715
C -0.9752 3.0133 -0.7001
C -1.8539 4.2314 -0.7133
C 0.0046 2.8417 0.2748
C 0.8307 1.7244 0.2772
H 2.5316 -1.9764 -1.8294
H 1.5401 -0.7762 -2.8231
H 2.7774 -1.8062 0.4086
H 2.9641 -0.1173 0.9018
H -0.1675 -1.8704 0.4554
H 0.6200 -2.8318 3.2882
H -2.4024 -4.6004 1.2805
H -1.0293 -4.0373 0.2964
H -2.1847 -2.8611 0.9670
H -0.4345 0.1392 -2.4239
H -1.8822 2.1160 -2.4251
H -1.9365 4.6665 0.2809
H -2.8552 3.9890 -1.0655
H -1.4467 4.9950 -1.3772
H 0.1182 3.5867 1.0517
H 1.5650 1.6157 1.0620

C=C(CO/C=C\Oc1ccccc1)B(O)O, C11H13BO4:

Rotational constants (GHz): 0.967, 0.318, 0.287

29
C=C(CO/C=C\Oc1ccccc1)B(O)O
C 3.2255 -0.3644 2.5586
C 1.9703 -0.3297 2.0960
C 1.4960 -1.3881 1.1402
O 0.8148 -0.8197 0.0103
C 1.6411 -0.1717 -0.8559
C 1.2195 0.8475 -1.6028
O -0.0156 1.4327 -1.4872
C -1.1505 0.6649 -1.6239
C -2.3094 1.2021 -1.0746
C -3.5086 0.5145 -1.2051
C -3.5535 -0.7025 -1.8784
C -2.3860 -1.2257 -2.4212
C -1.1771 -0.5485 -2.2992
B 0.9764 0.8049 2.5443
O 1.3216 1.5767 3.6127
O -0.2047 1.0447 1.9153
H 3.5716 0.3676 3.2748
H 3.9306 -1.1253 2.2425
H 2.3248 -2.0100 0.7903
H 0.7505 -2.0315 1.6047
H 2.6511 -0.5495 -0.9563
H 1.8791 1.3249 -2.3105
H -2.2507 2.1459 -0.5518
H -4.4089 0.9309 -0.7762
H -4.4866 -1.2379 -1.9757
H -2.4094 -2.1710 -2.9448
H -0.2686 -0.9603 -2.7127
H 0.6664 2.2597 3.7712
H -0.3097 0.5187 1.1151